## Computed bond lengths and angles (gas phase, atoms numbered as in the SMILES, hydrogens last)

### N#C[C@]1(B(O)O)CCCC[C@@H]1C(F)F

bond: length (Å)
N1#C2: 1.158
C2-C3: 1.465
C3-B4: 1.604
B4-O5: 1.355
B4-O6: 1.359
C3-C7: 1.553
C7-C8: 1.523
C8-C9: 1.524
C9-C10: 1.524
C10-C11: 1.527
C11-C12: 1.511
C12-F13: 1.356
C12-F14: 1.364
C11-C3: 1.547
O5-H15: 0.961
O6-H16: 0.960
C7-H17: 1.091
C7-H18: 1.092
C8-H19: 1.093
C8-H20: 1.090
C9-H21: 1.094
C9-H22: 1.090
C10-H23: 1.092
C10-H24: 1.092
C11-H25: 1.094
C12-H26: 1.090

angle: value (degrees)
N1-C2-C3: 174.2
C2-C3-B4: 108.5
C2-C3-C7: 108.1
C2-C3-C11: 112.1
B4-C3-C7: 107.6
B4-C3-C11: 112.2
C7-C3-C11: 108.0
C3-B4-O5: 124.1
C3-B4-O6: 115.9
O5-B4-O6: 119.8
C3-C7-C8: 112.3
C7-C8-C9: 110.9
C8-C9-C10: 110.9
C9-C10-C11: 111.1

### N#C[C@]1(Br)CN[C@](F)(NO)N1C[C@H](O)F

bond: length (Å)
N1#C2: 1.156
C2-C3: 1.459
C3-Br4: 2.019
C3-C5: 1.524
C5-N6: 1.458
N6-C7: 1.418
C7-F8: 1.386
C7-N9: 1.455
N9-O10: 1.419
C7-N11: 1.424
N11-C12: 1.453
C12-C13: 1.530
C13-O14: 1.361
C13-F15: 1.403
N11-C3: 1.407
C5-H16: 1.093
C5-H17: 1.085
N6-H18: 1.008
N9-H19: 1.015
O10-H20: 0.966
C12-H21: 1.089
C12-H22: 1.091
C13-H23: 1.087
O14-H24: 0.975

angle: value (degrees)
N1-C2-C3: 178.8
C2-C3-Br4: 104.7
C2-C3-C5: 114.1
C2-C3-N11: 113.0
Br4-C3-C5: 109.5
Br4-C3-N11: 113.1
C5-C3-N11: 102.6
C3-C5-N6: 101.7
C5-N6-C7: 109.2
N6-C7-F8: 110.6
N6-C7-N9: 117.3
N6-C7-N11: 105.8
F8-C7-N9: 101.6
F8-C7-N11: 111.7

### N#C[C@]1(Br)CN[C@](F)(NO)N1C[C@@H](O)F

bond: length (Å)
N1#C2: 1.156
C2-C3: 1.459
C3-Br4: 2.022
C3-C5: 1.525
C5-N6: 1.459
N6-C7: 1.421
C7-F8: 1.388
C7-N9: 1.448
N9-O10: 1.421
C7-N11: 1.430
N11-C12: 1.450
C12-C13: 1.515
C13-O14: 1.374
C13-F15: 1.396
N11-C3: 1.407
C5-H16: 1.085
C5-H17: 1.092
N6-H18: 1.008
N9-H19: 1.014
O10-H20: 0.964
C12-H21: 1.092
C12-H22: 1.090
C13-H23: 1.086
O14-H24: 0.959

angle: value (degrees)
N1-C2-C3: 178.6
C2-C3-Br4: 104.6
C2-C3-C5: 114.1
C2-C3-N11: 113.1
Br4-C3-C5: 109.2
Br4-C3-N11: 113.4
C5-C3-N11: 102.7
C3-C5-N6: 102.0
C5-N6-C7: 109.2
N6-C7-F8: 110.4
N6-C7-N9: 117.3
N6-C7-N11: 105.7
F8-C7-N9: 101.9
F8-C7-N11: 111.0

### N#C[C@]1(Br)CN[C@@](F)(NO)N1C[C@H](O)F

bond: length (Å)
N1#C2: 1.157
C2-C3: 1.460
C3-Br4: 2.026
C3-C5: 1.538
C5-N6: 1.454
N6-C7: 1.425
C7-F8: 1.383
C7-N9: 1.446
N9-O10: 1.424
C7-N11: 1.430
N11-C12: 1.445
C12-C13: 1.519
C13-O14: 1.373
C13-F15: 1.398
N11-C3: 1.401
C5-H16: 1.090
C5-H17: 1.083
N6-H18: 1.015
N9-H19: 1.014
O10-H20: 0.965
C12-H21: 1.091
C12-H22: 1.089
C13-H23: 1.086
O14-H24: 0.959

angle: value (degrees)
N1-C2-C3: 177.7
C2-C3-Br4: 104.4
C2-C3-C5: 113.7
C2-C3-N11: 114.2
Br4-C3-C5: 109.2
Br4-C3-N11: 112.8
C5-C3-N11: 102.7
C3-C5-N6: 103.7
C5-N6-C7: 106.0
N6-C7-F8: 110.7
N6-C7-N9: 115.0
N6-C7-N11: 106.4
F8-C7-N9: 103.1
F8-C7-N11: 109.3

### N#C[C@]1(Br)CN[C@@](F)(NO)N1C[C@@H](O)F

bond: length (Å)
N1#C2: 1.157
C2-C3: 1.460
C3-Br4: 2.025
C3-C5: 1.538
C5-N6: 1.454
N6-C7: 1.426
C7-F8: 1.382
C7-N9: 1.444
N9-O10: 1.424
C7-N11: 1.429
N11-C12: 1.446
C12-C13: 1.519
C13-O14: 1.388
C13-F15: 1.381
N11-C3: 1.402
C5-H16: 1.083
C5-H17: 1.090
N6-H18: 1.015
N9-H19: 1.014
O10-H20: 0.968
C12-H21: 1.091
C12-H22: 1.089
C13-H23: 1.087
O14-H24: 0.962

angle: value (degrees)
N1-C2-C3: 177.7
C2-C3-Br4: 104.5
C2-C3-C5: 113.7
C2-C3-N11: 114.1
Br4-C3-C5: 109.4
Br4-C3-N11: 112.5
C5-C3-N11: 102.9
C3-C5-N6: 103.8
C5-N6-C7: 105.8
N6-C7-F8: 110.6
N6-C7-N9: 115.1
N6-C7-N11: 106.3
F8-C7-N9: 103.5
F8-C7-N11: 109.7

### N#C[C@]1(C#Cc2nncs2)CCC[C@@H]1C(=O)NC1CCCCC1

bond: length (Å)
N1#C2: 1.157
C2-C3: 1.469
C3-C4: 1.466
C4#C5: 1.207
C5-C6: 1.418
C6:N7: 1.309
N7:N8: 1.363
N8:C9: 1.301
C9:S10: 1.713
C3-C11: 1.546
C11-C12: 1.534
C12-C13: 1.546
C13-C14: 1.534
C14-C15: 1.524
C15=O16: 1.222
C15-N17: 1.350
N17-C18: 1.456
C18-C19: 1.522
C19-C20: 1.525
C20-C21: 1.525
C21-C22: 1.525
C22-C23: 1.525
C14-C3: 1.564
C23-C18: 1.524
S10:C6: 1.726
C9-H24: 1.078
C11-H25: 1.087
C11-H26: 1.088
C12-H27: 1.088
C12-H28: 1.086
C13-H29: 1.086
C13-H30: 1.088
C14-H31: 1.090
N17-H32: 1.005
C18-H33: 1.093
C19-H34: 1.096
C19-H35: 1.091
C20-H36: 1.090
C20-H37: 1.094
C21-H38: 1.091
C21-H39: 1.094
C22-H40: 1.090
C22-H41: 1.094
C23-H42: 1.095
C23-H43: 1.090

angle: value (degrees)
N1-C2-C3: 178.4
C2-C3-C4: 109.1
C2-C3-C11: 112.6
C2-C3-C14: 113.0
C4-C3-C11: 110.7
C4-C3-C14: 109.0
C11-C3-C14: 102.3
C3-C4-C5: 177.2
C4-C5-C6: 178.0
C5-C6-N7: 123.9
C5-C6-S10: 122.0
N7-C6-S10: 114.1
C6-N7-N8: 112.2
N7-N8-C9: 112.4